Relaxed molecules: calculated positions (Å); atoms in the order of the SMILES, hydrogens last

## C[S@@](=O)c1cc(C(F)(F)F)on1

atom x y z
C1 -0.883 2.693 1.133
S2 -1.869 1.212 0.894
O3 -2.586 1.335 -0.391
C4 -0.477 0.139 0.542
C5 -0.403 -0.726 -0.580
C6 0.779 -1.348 -0.378
C7 1.513 -2.380 -1.172
F8 2.691 -1.923 -1.591
F9 0.794 -2.719 -2.238
F10 1.739 -3.477 -0.452
O11 1.376 -0.923 0.745
N12 0.559 0.035 1.333
H13 -0.186 2.512 1.949
H14 -1.577 3.490 1.384
H15 -0.359 2.912 0.206
H16 -1.110 -0.830 -1.383

Bonds of each atom but hydrogen, with their lengths:
C1: S2 1.795, H13 1.088, H14 1.086, H15 1.087
S2: C1 1.795, O3 1.477, C4 1.792
O3: S2 1.477
C4: S2 1.792, C5 1.419, N12 1.308
C5: C4 1.419, C6 1.351, H16 1.075
C6: C5 1.351, C7 1.495, O11 1.341
C7: C6 1.495, F8 1.331, F9 1.330, F10 1.331
F8: C7 1.331
F9: C7 1.330
F10: C7 1.331
O11: C6 1.341, N12 1.390
N12: C4 1.308, O11 1.390

Double bond: S2=O3
Aromatic bonds: C4:C5, C4:N12, C5:C6, C6:O11, O11:N12

## CS[C@@H](CC=O)CC1CC1

atom x y z
C1 3.065 1.019 -0.203
S2 1.403 1.686 -0.388
C3 0.447 0.365 0.407
C4 0.568 0.431 1.922
C5 0.092 -0.809 2.630
O6 -0.259 -1.824 2.078
C7 -1.009 0.483 -0.043
C8 -1.225 0.076 -1.475
C9 -2.540 -0.531 -1.868
C10 -1.308 -1.392 -1.783
H11 3.744 1.726 -0.674
H12 3.345 0.918 0.844
H13 3.148 0.057 -0.703
H14 0.843 -0.589 0.053
H15 0.015 1.288 2.318
H16 1.605 0.585 2.238
H17 0.096 -0.749 3.734
H18 -1.612 -0.167 0.595
H19 -1.355 1.508 0.124
H20 -0.737 0.695 -2.215
H21 -3.284 -0.647 -1.093
H22 -2.935 -0.305 -2.846
H23 -0.877 -1.749 -2.706
H24 -1.231 -2.073 -0.947

Bonds of each atom but hydrogen, with their lengths:
C1: S2 1.800, H11 1.088, H12 1.088, H13 1.087
S2: C1 1.800, C3 1.814
C3: S2 1.814, C4 1.521, C7 1.529, H14 1.092
C4: C3 1.521, C5 1.505, H15 1.094, H16 1.095
C5: C4 1.505, O6 1.208, H17 1.106
O6: C5 1.208
C7: C3 1.529, C8 1.504, H18 1.092, H19 1.095
C8: C7 1.504, C9 1.501, C10 1.502, H20 1.081
C9: C8 1.501, C10 1.505, H21 1.081, H22 1.079
C10: C8 1.502, C9 1.505, H23 1.079, H24 1.081

Double bond: C5=O6

C3 [C@@H]: H14, C4, C7 clockwise seen from S2

## C=CO[C@@H](N)/C=C\C(F)(F)F

atom x y z
C1 -2.311 0.074 -0.473
C2 -1.763 -0.686 -1.422
O3 -0.496 -1.173 -1.490
C4 0.368 -0.912 -0.368
N5 1.467 -1.820 -0.385
C6 0.881 0.497 -0.497
C7 1.056 1.425 0.439
C8 0.758 1.314 1.896
F9 -0.315 2.053 2.221
F10 0.515 0.071 2.315
F11 1.782 1.784 2.620
H12 -1.785 0.439 0.394
H13 -3.348 0.348 -0.585
H14 -2.329 -1.008 -2.284
H15 -0.208 -1.070 0.540
H16 1.133 -2.773 -0.342
H17 2.007 -1.716 -1.234
H18 1.145 0.762 -1.515
H19 1.447 2.396 0.168

Bonds of each atom but hydrogen, with their lengths:
C1: C2 1.334, H12 1.078, H13 1.078
C2: C1 1.334, O3 1.359, H14 1.080
O3: C2 1.359, C4 1.440
C4: O3 1.440, N5 1.426, C6 1.505, H15 1.087
N5: C4 1.426, H16 1.011, H17 1.012
C6: C4 1.505, C7 1.330, H18 1.085
C7: C6 1.330, C8 1.491, H19 1.081
C8: C7 1.491, F9 1.343, F10 1.334, F11 1.339
F9: C8 1.343
F10: C8 1.334
F11: C8 1.339

Double bonds: C1=C2, C6=C7

C4 [C@@H]: H15, N5, C6 clockwise seen from O3
C6=C7 Z: C4 and C8 on the same side

## CC#C[C@@H](C=O)/C=C/c1ccco1

atom x y z
C1 -1.931 -3.458 -1.491
C2 -1.171 -2.754 -0.463
C3 -0.560 -2.174 0.401
C4 0.243 -1.502 1.418
C5 1.642 -2.116 1.436
O6 2.228 -2.407 2.445
C7 0.419 -0.023 1.184
C8 0.023 0.618 0.077
C9 0.216 2.025 -0.165
C10 -0.131 2.818 -1.219
C11 0.323 4.136 -0.904
C12 0.909 4.044 0.315
O13 0.856 2.769 0.782
H14 -1.353 -4.286 -1.895
H15 -2.186 -2.788 -2.310
H16 -2.855 -3.858 -1.077
H17 -0.181 -1.664 2.410
H18 2.096 -2.244 0.438
H19 0.933 0.515 1.971
H20 -0.490 0.072 -0.704
H21 -0.647 2.493 -2.106
H22 0.227 5.025 -1.500
H23 1.390 4.758 0.957

Bonds of each atom but hydrogen, with their lengths:
C1: C2 1.459, H14 1.088, H15 1.088, H16 1.089
C2: C1 1.459, C3 1.207
C3: C2 1.207, C4 1.460
C4: C3 1.460, C5 1.528, C7 1.508, H17 1.091
C5: C4 1.528, O6 1.203, H18 1.104
O6: C5 1.203
C7: C4 1.508, C8 1.339, H19 1.083
C8: C7 1.339, C9 1.441, H20 1.082
C9: C8 1.441, C10 1.364, O13 1.364
C10: C9 1.364, C11 1.429, H21 1.076
C11: C10 1.429, C12 1.356, H22 1.075
C12: C11 1.356, O13 1.359, H23 1.074
O13: C9 1.364, C12 1.359

Double bonds: C5=O6, C7=C8
Triple bond: C2#C3
Aromatic bonds: C9:C10, C9:O13, C10:C11, C11:C12, C12:O13

C4 [C@@H]: H17, C5, C7 clockwise seen from C3
C7=C8 E: C4 and C9 on opposite sides

## Br[C@@H]1C[C@H]1/C=C/c1ccccc1

atom x y z
Br1 4.317 -2.131 2.372
C2 3.089 -1.385 1.116
C3 3.400 -0.075 0.472
C4 2.291 -0.168 1.488
C5 0.862 -0.113 1.110
C6 0.398 0.325 -0.068
C7 -1.010 0.356 -0.481
C8 -2.013 -0.352 0.191
C9 -3.334 -0.278 -0.227
C10 -3.681 0.501 -1.328
C11 -2.693 1.198 -2.013
C12 -1.370 1.121 -1.593
H13 2.605 -2.152 0.531
H14 4.303 0.426 0.784
H15 3.151 0.029 -0.574
H16 2.529 0.234 2.464
H17 0.168 -0.466 1.863
H18 1.102 0.720 -0.791
H19 -1.759 -0.978 1.034
H20 -4.094 -0.833 0.303
H21 -4.710 0.555 -1.653
H22 -2.950 1.800 -2.873
H23 -0.603 1.667 -2.128

Bonds of each atom but hydrogen, with their lengths:
Br1: C2 1.908
C2: Br1 1.908, C3 1.493, C4 1.502, H13 1.079
C3: C2 1.493, C4 1.507, H14 1.079, H15 1.080
C4: C2 1.502, C3 1.507, C5 1.479, H16 1.082
C5: C4 1.479, C6 1.340, H17 1.083
C6: C5 1.340, C7 1.468, H18 1.084
C7: C6 1.468, C8 1.400, C12 1.397
C8: C7 1.400, C9 1.388, H19 1.080
C9: C8 1.388, C10 1.393, H20 1.080
C10: C9 1.393, C11 1.390, H21 1.080
C11: C10 1.390, C12 1.390, H22 1.081
C12: C7 1.397, C11 1.390, H23 1.083

Double bond: C5=C6
Aromatic bonds: C7:C8, C7:C12, C8:C9, C9:C10, C10:C11, C11:C12

C5=C6 E: C4 and C7 on opposite sides

## C=C(C)CCCC(C)=O

atom x y z
C1 -0.294 -0.404 2.018
C2 -0.989 -0.685 0.912
C3 -2.291 -0.011 0.597
C4 -0.494 -1.693 -0.087
C5 0.021 -1.070 -1.390
C6 1.199 -0.134 -1.158
C7 0.803 1.275 -0.758
C8 1.800 2.041 0.067
O9 -0.240 1.770 -1.127
H10 0.636 -0.913 2.241
H11 -0.644 0.330 2.732
H12 -2.228 0.526 -0.348
H13 -2.567 0.697 1.374
H14 -3.086 -0.754 0.507
H15 -1.303 -2.387 -0.328
H16 0.311 -2.279 0.362
H17 0.324 -1.876 -2.059
H18 -0.773 -0.516 -1.891
H19 1.886 -0.542 -0.413
H20 1.780 -0.017 -2.079
H21 2.782 2.011 -0.407
H22 1.474 3.069 0.190
H23 1.894 1.563 1.043

Bonds of each atom but hydrogen, with their lengths:
C1: C2 1.336, H10 1.083, H11 1.082
C2: C1 1.336, C3 1.500, C4 1.503
C3: C2 1.500, H12 1.089, H13 1.087, H14 1.092
C4: C2 1.503, C5 1.533, H15 1.093, H16 1.092
C5: C4 1.533, C6 1.522, H17 1.090, H18 1.090
C6: C5 1.522, C7 1.517, H19 1.092, H20 1.095
C7: C6 1.517, C8 1.504, O9 1.212
C8: C7 1.504, H21 1.091, H22 1.085, H23 1.091
O9: C7 1.212

Double bonds: C1=C2, C7=O9

## C/C(=C/CC(=O)O)c1ccc(Cl)cc1

atom x y z
C1 2.552 0.064 -0.785
C2 1.069 0.259 -0.628
C3 0.326 0.672 -1.664
C4 -1.150 0.956 -1.644
C5 -1.889 -0.098 -2.426
O6 -2.436 -1.064 -1.962
O7 -1.838 0.137 -3.753
C8 0.510 -0.032 0.715
C9 1.081 0.543 1.855
C10 0.581 0.278 3.123
C11 -0.497 -0.586 3.256
Cl12 -1.122 -0.930 4.834
C13 -1.078 -1.180 2.145
C14 -0.571 -0.901 0.881
H15 2.869 0.286 -1.801
H16 2.830 -0.962 -0.544
H17 3.107 0.712 -0.106
H18 0.821 0.835 -2.615
H19 -1.539 0.958 -0.630
H20 -1.337 1.924 -2.110
H21 -2.288 -0.604 -4.178
H22 1.918 1.219 1.754
H23 1.018 0.734 3.998
H24 -1.912 -1.855 2.268
H25 -1.025 -1.367 0.017

Bonds of each atom but hydrogen, with their lengths:
C1: C2 1.504, H15 1.087, H16 1.090, H17 1.090
C2: C1 1.504, C3 1.340, C8 1.484
C3: C2 1.340, C4 1.503, H18 1.084
C4: C3 1.503, C5 1.506, H19 1.086, H20 1.090
C5: C4 1.506, O6 1.203, O7 1.349
O6: C5 1.203
O7: C5 1.349, H21 0.966
C8: C2 1.484, C9 1.399, C14 1.397
C9: C8 1.399, C10 1.389, H22 1.081
C10: C9 1.389, C11 1.388, H23 1.079
C11: C10 1.388, Cl12 1.732, C13 1.387
Cl12: C11 1.732
C13: C11 1.387, C14 1.390, H24 1.080
C14: C8 1.397, C13 1.390, H25 1.082

Double bonds: C2=C3, C5=O6
Aromatic bonds: C8:C9, C8:C14, C9:C10, C10:C11, C11:C13, C13:C14

C2=C3 Z: C8 and C4 on the same side

## CCCC(=O)/C=C\C(C)C

atom x y z
C1 -3.567 -0.931 -2.638
C2 -2.451 -0.117 -2.000
C3 -1.749 -0.889 -0.900
C4 -0.630 -0.126 -0.226
O5 -0.340 1.008 -0.558
C6 0.064 -0.855 0.863
C7 1.237 -0.505 1.411
C8 2.103 0.671 1.074
C9 3.573 0.291 1.216
C10 1.750 1.842 1.993
H11 -4.073 -0.366 -3.418
H12 -3.178 -1.846 -3.087
H13 -4.313 -1.219 -1.897
H14 -1.719 0.177 -2.753
H15 -2.846 0.811 -1.587
H16 -2.459 -1.191 -0.122
H17 -1.329 -1.825 -1.283
H18 -0.426 -1.755 1.213
H19 1.616 -1.142 2.207
H20 1.897 0.979 0.050
H21 3.797 -0.003 2.243
H22 3.834 -0.541 0.563
H23 4.213 1.135 0.962
H24 1.888 1.564 3.040
H25 2.397 2.694 1.784
H26 0.716 2.145 1.847

Bonds of each atom but hydrogen, with their lengths:
C1: C2 1.522, H11 1.088, H12 1.091, H13 1.090
C2: C1 1.522, C3 1.516, H14 1.091, H15 1.090
C3: C2 1.516, C4 1.513, H16 1.096, H17 1.095
C4: C3 1.513, O5 1.217, C6 1.483
O5: C4 1.217
C6: C4 1.483, C7 1.341, H18 1.083
C7: C6 1.341, C8 1.499, H19 1.088
C8: C7 1.499, C9 1.525, C10 1.530, H20 1.089
C9: C8 1.525, H21 1.091, H22 1.089, H23 1.089
C10: C8 1.530, H24 1.092, H25 1.090, H26 1.087

Double bonds: C4=O5, C6=C7

C6=C7 Z: C4 and C8 on the same side